**Isomers (computed, gas phase, 298.15 K)**

C10H16S (±0.9 kJ/mol):

isomer: enthalpy above the lowest of these (kJ/mol)
- CS/C=C(\C1CCC1)C1CC1: 0
- CS/C=C(/C1CCC1)C1CC1: 1

C7H7F3O (±0.9 kJ/mol):

- CC#CCO/C=C/C(F)(F)F: 0
- CC#CCO/C=C\C(F)(F)F: 16

C8H12N4O2 (±1 kJ/mol):

- C[C@H](/C=N\O)c1cnnc(CCO)n1: 0
- C[C@H](/C=N/O)c1cnnc(CCO)n1: 1

C4H7NO (±1.2 kJ/mol):

- C/N=C(\C)C=O: 0
- C1N[C@H]1[C@H]1CO1: 159

C7H14O3Si (±2 kJ/mol):

- CC(=O)OC(=O)C[Si](C)(C)C: 0
- COC(=O)C(=O)C[Si](C)(C)C: 67
- CC(=O)OCC(=O)[Si](C)(C)C: 83
- C[Si](C)(C)[C@H]1O[C@@H]1CC(=O)O: 128
- CC(=O)C[C@H](C[SiH3])OC(C)=O: 151
- COC(=O)[C@H]1O[C@@H]1[Si](C)(C)C: 184
- C=C[C@H]([SiH3])OC(=O)CCCO: 258
- C=C[C@H]([SiH3])OC(=O)CCOC: 304

C5H11NO2 (±0.8 kJ/mol):

- CO[C@H]1C[C@@H](N)CO1: 0
- CO[C@H]1C[C@H](N)CO1: 1

C8H11NO4S (±3 kJ/mol):

- CC(=O)[C@]1(C(N)=O)CCS[C@@H]1C(=O)O: 0
- CCOc1nc(CO)c(C(=O)OC)s1: 137
- O=S(=O)(NCCO)c1ccccc1O: 152
- CO[C@H](O)c1cccc(S(N)(=O)=O)c1: 173
- CN(C)c1ccc(OS(=O)(=O)O)cc1: 178
- O[C@H]1COCC[C@]1(O)Oc1cnsc1: 200
- COCNS(=O)(=O)c1cccc(O)c1: 204
- COc1ccc(S(N)(=O)=O)c(OC)c1: 221

C13H13NO4 (±1.2 kJ/mol):

- C=C[C@H](O/C=C/C(C)=O)c1ccc([N+](=O)[O-])cc1: 0
- C=C[C@H](O/C=C\C(C)=O)c1ccc([N+](=O)[O-])cc1: 9